## Conformers of C#CCC(=C=O)CCC=C (computed, isolated molecules, atoms numbered as in the SMILES, hydrogens last, ±0.4 kJ/mol)

conformer: shape, ΔE (kJ/mol)
- 1: C2-C3-C4-C5 127°; C3-C4-C7-C8 -54°; C4-C7-C8-C9 -59°; C7-C8-C9-C10 125°, 0.00
- 2: C2-C3-C4-C5 118°; C3-C4-C7-C8 177°; C4-C7-C8-C9 -178°; C7-C8-C9-C10 -120°, 2.84
- 3: C2-C3-C4-C5 100°; C3-C4-C7-C8 65°; C4-C7-C8-C9 62°; C7-C8-C9-C10 115°, 3.72
- 4: C2-C3-C4-C5 117°; C3-C4-C7-C8 179°; C4-C7-C8-C9 -180°; C7-C8-C9-C10 1°, 3.88
- 5: C2-C3-C4-C5 -126°; C3-C4-C7-C8 54°; C4-C7-C8-C9 67°; C7-C8-C9-C10 9°, 4.60